## Bond dissociation enthalpy by substituent (calculated, gas phase, 298.15 K, machine-learned potential, ±0.5 kcal/mol)

substituent: molecule | product | bond dissociation enthalpy (kcal/mol)
ethynyl: C#CCCCCCOC | C#C[CH2] + [CH2]CCCOC | 78.6
acetyl: COCCCCCC(C)=O | [CH2]CCCOC + [CH2]C(C)=O | 83.6
methoxy: COCCCCCOC | [CH2]OC + [CH2]CCCOC | 86.5
methyl: CCCCCCOC | [CH2]C + [CH2]CCCOC | 87.8
nitro: COCCCCC[N+](=O)[O-] | [CH2]CCCOC + [CH2][N+](=O)[O-] | 91.3

methyl: CCNC(=O)C(N)CO | CC[N]C(=O)C(N)CO + [H] | 110.3
amino: NCNC(=O)C(N)CO | NC[N]C(=O)C(N)CO + [H] | 110.6
acetoxy: CC(=O)OCNC(=O)C(N)CO | CC(=O)OC[N]C(=O)C(N)CO + [H] | 111.9
methylsulfonyl: CS(=O)(=O)CNC(=O)C(N)CO | CS(=O)(=O)C[N]C(=O)C(N)CO + [H] | 111.9
hydroxy: NC(CO)C(=O)NCO | NC(CO)C(=O)[N]CO + [H] | 112.6

4-pyridyl: CC(=O)CC(Cl)c1ccncc1 | [CH2]C(C)=O + Cl[CH]c1ccncc1 | 71.6
cyclopropyl: CC(=O)CC(Cl)C1CC1 | [CH2]C(C)=O + Cl[CH]C1CC1 | 80.5
H: CC(=O)CCCl | [CH2]C(C)=O + [CH2]Cl | 82.9
phenoxy: CC(=O)CC(Cl)Oc1ccccc1 | [CH2]C(C)=O + Cl[CH]Oc1ccccc1 | 83.5
2-oxopropyl: CC(=O)CC(Cl)CC(C)=O | [CH2]C(C)=O + CC(=O)C[CH]Cl | 83.6